Computed positions (Å), relaxed molecules. Atoms in the order of the SMILES, hydrogens last

**CC(=O)[C@@H]1C=CCC[C@H]1C#N**

C1: at (0.20, -2.84, -0.77)
C2: at (0.50, -1.76, 0.24)
O3: at (1.48, -1.80, 0.95)
C4: at (-0.51, -0.62, 0.35)
C5: at (-0.82, -0.04, -1.01)
C6: at (-0.43, 1.18, -1.39)
C7: at (0.38, 2.11, -0.53)
C8: at (1.00, 1.38, 0.65)
C9: at (-0.01, 0.45, 1.33)
C10: at (-1.15, 1.23, 1.83)
N11: at (-2.04, 1.86, 2.21)
H12: at (0.83, -3.70, -0.58)
H13: at (-0.85, -3.12, -0.73)
H14: at (0.40, -2.45, -1.77)
H15: at (-1.42, -1.07, 0.74)
H16: at (-1.41, -0.64, -1.68)
H17: at (-0.73, 1.54, -2.37)
H18: at (1.16, 2.58, -1.13)
H19: at (-0.27, 2.91, -0.18)
H20: at (1.83, 0.75, 0.31)
H21: at (1.40, 2.09, 1.37)
H22: at (0.46, -0.04, 2.17)

Angles: C1–C2–O3 122°, C1–C2–C4 117°, O3–C2–C4 121°, C2–C4–C5 111°, C2–C4–C9 111°, C5–C4–C9 112°, C4–C5–C6 123°, C5–C6–C7 124°, C6–C7–C8 112°, C7–C8–C9 112°, C4–C9–C8 111°, C4–C9–C10 110°, C8–C9–C10 110°, C9–C10–N11 179°

**CCc1cccc(CB(O)O)c1**

C1: at (-2.09, 0.22, 2.98)
C2: at (-0.84, -0.56, 2.56)
C3: at (-0.16, 0.09, 1.38)
C4: at (0.78, 1.10, 1.57)
C5: at (1.37, 1.72, 0.48)
C6: at (1.03, 1.34, -0.82)
C7: at (0.10, 0.32, -1.03)
C8: at (-0.21, -0.15, -2.43)
B9: at (0.87, -1.15, -3.01)
O10: at (0.61, -1.77, -4.19)
O11: at (2.06, -1.41, -2.39)
C12: at (-0.48, -0.29, 0.08)
H13: at (-2.81, 0.27, 2.17)
H14: at (-1.83, 1.24, 3.26)
H15: at (-2.57, -0.25, 3.84)
H16: at (-0.14, -0.61, 3.39)
H17: at (-1.12, -1.58, 2.30)
H18: at (1.05, 1.40, 2.57)
H19: at (2.10, 2.51, 0.63)
H20: at (1.49, 1.83, -1.67)
H21: at (-0.27, 0.70, -3.11)
H22: at (-1.19, -0.63, -2.46)
H23: at (1.33, -2.34, -4.46)
H24: at (2.14, -0.93, -1.56)
H25: at (-1.21, -1.08, -0.08)

Angles: C1–C2–C3 111°, C2–C3–C4 121°, C2–C3–C12 121°, C4–C3–C12 119°, C3–C4–C5 120°, C4–C5–C6 120°, C5–C6–C7 120°, C6–C7–C8 120°, C6–C7–C12 119°, C8–C7–C12 121°, C7–C8–B9 113°, C8–B9–O10 118°, C8–B9–O11 123°, O10–B9–O11 118°, C3–C12–C7 122°